Conformers, calculated (gas phase, atoms numbered as in the SMILES, hydrogens last, machine-learned potential, ±0.004 eV)

CSCOCOCCF:

conformer	shape	relative energy (eV)
1	C1-S2-C3-O4 67°; S2-C3-O4-C5 73°; C3-O4-C5-O6 67°; O4-C5-O6-C7 67°; C5-O6-C7-C8 178°	0.000
2	C1-S2-C3-O4 -66°; S2-C3-O4-C5 -74°; C3-O4-C5-O6 -69°; O4-C5-O6-C7 -76°; C5-O6-C7-C8 78°	0.027
3	C1-S2-C3-O4 -100°; S2-C3-O4-C5 58°; C3-O4-C5-O6 61°; O4-C5-O6-C7 66°; C5-O6-C7-C8 174°	0.032
4	C1-S2-C3-O4 -65°; S2-C3-O4-C5 -73°; C3-O4-C5-O6 -67°; O4-C5-O6-C7 -70°; C5-O6-C7-C8 -94°	0.040
5	C1-S2-C3-O4 -65°; S2-C3-O4-C5 -176°; C3-O4-C5-O6 66°; O4-C5-O6-C7 68°; C5-O6-C7-C8 -88°	0.068

CC#CC[C@H](C#N)COC:

conformer	shape	relative energy (eV)
1	C3-C4-C5-C6 62°; C4-C5-C8-O9 -61°; C5-C8-O9-C10 178°	0.000
2	C3-C4-C5-C6 62°; C4-C5-C8-O9 -61°; C5-C8-O9-C10 178°	0.000
3	C3-C4-C5-C6 -175°; C4-C5-C8-O9 58°; C5-C8-O9-C10 177°	0.013
4	C3-C4-C5-C6 -62°; C4-C5-C8-O9 -62°; C5-C8-O9-C10 180°	0.022
5	C3-C4-C5-C6 -173°; C4-C5-C8-O9 -173°; C5-C8-O9-C10 -175°	0.038

CC(C)[C@@H]1CC[C@@H](CN)CC1:

conformer	shape	relative energy (eV)
1	C1-C2-C4-C5 -58°; C6-C7-C8-N9 -63°; C7-C8-N9-H27 72°; C2 on C4 equatorial; C8 on C7 equatorial	0.000
2	C1-C2-C4-C5 59°; C6-C7-C8-N9 -175°; C7-C8-N9-H27 56°; C2 on C4 equatorial; C8 on C7 equatorial	0.001
3	C1-C2-C4-C5 58°; C6-C7-C8-N9 -174°; C7-C8-N9-H27 171°; C2 on C4 equatorial; C8 on C7 equatorial	0.002
4	C1-C2-C4-C5 -58°; C6-C7-C8-N9 -61°; C7-C8-N9-H27 176°; C2 on C4 axial; C8 on C7 axial	0.124
5	C1-C2-C4-C5 -57°; C6-C7-C8-N9 -63°; C7-C8-N9-H27 -53°; C2 on C4 axial; C8 on C7 axial	0.132

O/N=C/N1CCc2c1ccc1n[nH]nc21:

conformer	shape	relative energy (eV)
1	H16-O1-N2-C3 -179°; N2-C3-N4-C5 -8°	0.000
2	H16-O1-N2-C3 180°; N2-C3-N4-C5 165°	0.079

CC(C)OC[C@H]1CC[C@H]2CCS[C@@H]2OC1:

conformer	shape	relative energy (eV)
1	C1-C2-O4-C5 77°; C2-O4-C5-C6 177°; O4-C5-C6-C7 -59°	0.000
2	C1-C2-O4-C5 160°; C2-O4-C5-C6 179°; O4-C5-C6-C7 -62°	0.001
3	C1-C2-O4-C5 153°; C2-O4-C5-C6 -84°; O4-C5-C6-C7 -179°	0.030
4	C1-C2-O4-C5 -166°; C2-O4-C5-C6 169°; O4-C5-C6-C7 165°	0.054
5	C1-C2-O4-C5 -163°; C2-O4-C5-C6 177°; O4-C5-C6-C7 -74°	0.068

CC(C)OC[C@H]1CC[C@@H]2CCS[C@H]2OC1:

conformer	shape	relative energy (eV)
1	C1-C2-O4-C5 -161°; C2-O4-C5-C6 -178°; O4-C5-C6-C7 70°	0.000
2	C1-C2-O4-C5 158°; C2-O4-C5-C6 179°; O4-C5-C6-C7 178°	0.002
3	C1-C2-O4-C5 166°; C2-O4-C5-C6 -170°; O4-C5-C6-C7 -58°	0.006
4	C1-C2-O4-C5 -161°; C2-O4-C5-C6 178°; O4-C5-C6-C7 -57°	0.008
5	C1-C2-O4-C5 84°; C2-O4-C5-C6 86°; O4-C5-C6-C7 65°	0.037